**Geometry and vibrations, calculated (gas phase, Å, at the energy minimum)**

C#Cc1cccnc1Cc1ccccc1, C14H11N

26
C#Cc1cccnc1Cc1ccccc1
C -0.274 3.317 -0.554
C 0.457 2.367 -0.696
C 1.332 1.252 -0.877
C 2.100 1.144 -2.037
C 2.940 0.055 -2.190
C 2.985 -0.888 -1.171
N 2.262 -0.800 -0.052
C 1.446 0.246 0.099
C 0.615 0.274 1.353
C -0.726 -0.391 1.139
C -1.907 0.342 1.207
C -3.138 -0.275 1.004
C -3.198 -1.635 0.727
C -2.021 -2.375 0.655
C -0.793 -1.757 0.858
H -0.921 4.151 -0.434
H 2.026 1.909 -2.797
H 3.550 -0.064 -3.073
H 3.630 -1.752 -1.250
H 0.461 1.303 1.675
H 1.172 -0.253 2.126
H -1.861 1.403 1.418
H -4.047 0.307 1.062
H -4.152 -2.117 0.569
H -2.060 -3.434 0.442
H 0.123 -2.329 0.797

Vibrational wavenumbers, cm⁻¹: 14, 48, 59, 118, 136, 187, 242, 268, 369, 379, 410, 450, 470, 498, 537, 553, 589, 622, 623, 630, 662, 710, 722, 756, 785, 816, 847, 860, 880, 924, 945, 968, 989, 998, 1005, 1019, 1051, 1074, 1097, 1115, 1171, 1178, 1198, 1200, 1224, 1250, 1266, 1306, 1329, 1343, 1369, 1464, 1481, 1486, 1490, 1532, 1608, 1628, 1633, 1652, 2163, 3066, 3121, 3175, 3176, 3179, 3188, 3196, 3199, 3206, 3216, 3460
Zero-point energy: 129.5 kcal/mol
Entropy at 298.15 K (vibrations below 60 cm^-1 counted as 60): 461.2 J/(mol K)
Rotational constants (GHz): 1.037, 0.451, 0.357

C#Cc1cccnc1OC, C8H7NO

17
C#Cc1cccnc1OC
C -2.265 2.466 -0.450
C -1.682 1.422 -0.290
C -1.014 0.177 -0.100
C -1.710 -1.020 -0.022
C -1.014 -2.212 0.165
C 0.362 -2.153 0.267
N 1.063 -1.011 0.196
C 0.394 0.111 0.018
O 1.056 1.272 -0.060
C 2.475 1.197 0.062
H -2.772 3.388 -0.592
H -2.786 -1.008 -0.108
H -1.530 -3.157 0.230
H 0.946 -3.052 0.413
H 2.897 0.577 -0.726
H 2.757 0.781 1.026
H 2.821 2.221 -0.029

Vibrational wavenumbers, cm⁻¹: 112, 116, 125, 191, 246, 254, 380, 412, 472, 504, 577, 580, 619, 626, 661, 751, 787, 808, 865, 966, 989, 1059, 1085, 1125, 1185, 1203, 1212, 1287, 1293, 1345, 1446, 1486, 1495, 1509, 1511, 1622, 1633, 2169, 3059, 3138, 3172, 3183, 3203, 3222, 3464
Zero-point energy: 81.7 kcal/mol
Entropy at 298.15 K (vibrations below 60 cm^-1 counted as 60): 385.6 J/(mol K)
Rotational constants (GHz): 1.674, 1.518, 0.800

C#Cc1cccnc1P(C)C, C9H10NP

21
C#Cc1cccnc1P(C)C
C 3.083 -0.923 0.986
C 2.199 -0.170 0.653
C 1.166 0.737 0.262
C 1.303 2.101 0.515
C 0.303 2.965 0.101
C -0.798 2.431 -0.553
N -0.954 1.126 -0.794
C 0.002 0.281 -0.393
P -0.188 -1.507 -0.786
C -0.543 -2.136 0.908
C -1.887 -1.502 -1.462
H 3.855 -1.594 1.267
H 2.187 2.463 1.020
H 0.375 4.029 0.274
H -1.597 3.073 -0.901
H 0.342 -2.038 1.533
H -0.793 -3.194 0.835
H -1.376 -1.602 1.366
H -1.896 -1.018 -2.436
H -2.587 -0.983 -0.810
H -2.195 -2.540 -1.588

Vibrational wavenumbers, cm⁻¹: 58, 95, 117, 141, 178, 202, 207, 244, 267, 309, 361, 381, 482, 514, 551, 564, 628, 659, 667, 693, 734, 763, 814, 816, 834, 888, 923, 967, 972, 997, 1072, 1096, 1157, 1213, 1245, 1277, 1313, 1330, 1427, 1459, 1463, 1472, 1475, 1482, 1592, 1617, 2163, 3032, 3040, 3119, 3128, 3140, 3144, 3174, 3197, 3215, 3461
Zero-point energy: 102.3 kcal/mol
Entropy at 298.15 K (vibrations below 60 cm^-1 counted as 60): 439.2 J/(mol K)
Rotational constants (GHz): 1.269, 0.952, 0.592

C#Cc1cccnc1S, C7H5NS

14
C#Cc1cccnc1S
C -2.388 0.865 -1.967
C -1.537 0.568 -1.164
C -0.516 0.208 -0.237
C -0.662 0.430 1.130
C 0.360 0.061 1.991
C 1.498 -0.519 1.448
N 1.665 -0.743 0.142
C 0.681 -0.388 -0.680
S 0.895 -0.679 -2.400
H -3.135 1.126 -2.674
H -1.570 0.886 1.498
H 0.280 0.218 3.056
H 2.320 -0.821 2.083
H 2.109 -1.212 -2.226

Vibrational wavenumbers, cm⁻¹: 113, 120, 189, 280, 319, 366, 400, 470, 516, 549, 564, 630, 668, 682, 758, 810, 814, 926, 968, 993, 1076, 1106, 1160, 1220, 1256, 1291, 1428, 1479, 1598, 1622, 2167, 2713, 3184, 3203, 3221, 3462
Zero-point energy: 60.5 kcal/mol
Entropy at 298.15 K (vibrations below 60 cm^-1 counted as 60): 368.8 J/(mol K)
Rotational constants (GHz): 2.051, 1.411, 0.836